Calculated conformers of NN(c1ccc2ccccc2n1)C(F)(F)F (isolated molecules, atoms numbered as in the SMILES, hydrogens last, machine-learned potential, ±0.1 kcal/mol)

| conformer | shape | relative energy (kcal/mol) |
| --- | --- | --- |
| 1 | H17-N1-N2-C3 25°; N1-N2-C3-C4 165°; N1-N2-C13-F14 -179° | 0.00 |
| 2 | H17-N1-N2-C3 -91°; N1-N2-C3-C4 -41°; N1-N2-C13-F14 165° | 1.51 |
| 3 | H17-N1-N2-C3 -31°; N1-N2-C3-C4 -49°; N1-N2-C13-F14 168° | 4.11 |